Bond lengths and angles (calculated, isolated molecules, atoms numbered as in the SMILES, hydrogens last):

C#CCN[C@H]1C[C@H]([N+](=O)[O-])[C@H](C(C)=O)O[C@]1(C(C)C)S(C)(=O)=O:

bond	length (Å)
C1#C2	1.206
C2-C3	1.472
C3-N4	1.462
N4-C5	1.456
C5-C6	1.531
C6-C7	1.518
C7-N8	1.517
N8=O9	1.218
N8-O10	1.222
C7-C11	1.513
C11-C12	1.528
C12-C13	1.495
C12=O14	1.210
C11-O15	1.411
O15-C16	1.419
C16-C17	1.554
C17-C18	1.530
C17-C19	1.531
C16-S20	1.850
S20-C21	1.769
S20=O22	1.432
S20=O23	1.441
C16-C5	1.548

angle	value (degrees)
C1-C2-C3	177.3
C2-C3-N4	114.6
C3-N4-C5	113.6
N4-C5-C6	110.9
N4-C5-C16	111.9
C6-C5-C16	111.9
C5-C6-C7	111.1
C6-C7-N8	109.2
C6-C7-C11	110.2
N8-C7-C11	110.9
C7-N8-O9	116.2
C7-N8-O10	118.7
O9-N8-O10	125.1
C7-C11-C12	112.9

C#CCN[C@H]1C[C@H]([N+](=O)[O-])[C@@H](C(C)=O)O[C@]1(C(C)C)S(C)(=O)=O:

bond	length (Å)
C1#C2	1.205
C2-C3	1.461
C3-N4	1.464
N4-C5	1.452
C5-C6	1.533
C6-C7	1.517
C7-N8	1.510
N8=O9	1.221
N8-O10	1.220
C7-C11	1.531
C11-C12	1.533
C12-C13	1.497
C12=O14	1.208
C11-O15	1.427
O15-C16	1.408
C16-C17	1.540
C17-C18	1.531
C17-C19	1.530
C16-S20	1.880
S20-C21	1.767
S20=O22	1.436
S20=O23	1.442
C16-C5	1.547

angle	value (degrees)
C1-C2-C3	178.6
C2-C3-N4	110.2
C3-N4-C5	112.2
N4-C5-C6	117.8
N4-C5-C16	111.0
C6-C5-C16	109.2
C5-C6-C7	108.7
C6-C7-N8	112.1
C6-C7-C11	111.2
N8-C7-C11	107.3
C7-N8-O9	115.5
C7-N8-O10	119.4
O9-N8-O10	125.1
C7-C11-C12	113.4

C#CCN[C@H]1C[C@H]([N+](=O)[O-])[C@@H](C(C)=O)O[C@@]1(C(C)C)S(C)(=O)=O:

bond	length (Å)
C1#C2	1.205
C2-C3	1.464
C3-N4	1.462
N4-C5	1.460
C5-C6	1.527
C6-C7	1.508
C7-N8	1.520
N8=O9	1.220
N8-O10	1.220
C7-C11	1.512
C11-C12	1.539
C12-C13	1.500
C12=O14	1.210
C11-O15	1.426
O15-C16	1.413
C16-C17	1.545
C17-C18	1.531
C17-C19	1.532
C16-S20	1.876
S20-C21	1.770
S20=O22	1.435
S20=O23	1.443
C16-C5	1.546

angle	value (degrees)
C1-C2-C3	179.3
C2-C3-N4	111.5
C3-N4-C5	113.2
N4-C5-C6	112.9
N4-C5-C16	110.7
C6-C5-C16	113.2
C5-C6-C7	111.4
C6-C7-N8	111.9
C6-C7-C11	111.3
N8-C7-C11	109.2
C7-N8-O9	118.1
C7-N8-O10	117.0
O9-N8-O10	124.8
C7-C11-C12	111.4

C#CCN[C@H]1CC[C@@H](CCN)N1:

bond	length (Å)
C1#C2	1.206
C2-C3	1.471
C3-N4	1.459
N4-C5	1.465
C5-C6	1.526
C6-C7	1.525
C7-C8	1.530
C8-C9	1.529
C9-C10	1.530
C10-N11	1.459
C8-N12	1.484
N12-C5	1.459

angle	value (degrees)
C1-C2-C3	177.5
C2-C3-N4	114.2
C3-N4-C5	112.9
N4-C5-C6	108.9
N4-C5-N12	108.6
C6-C5-N12	105.5
C5-C6-C7	102.0
C6-C7-C8	102.8
C7-C8-C9	116.1
C7-C8-N12	104.2
C9-C8-N12	112.9
C8-C9-C10	117.2
C9-C10-N11	117.3
C8-N12-C5	109.6

C#CCNc1ncncn1:

bond	length (Å)
C1#C2	1.204
C2-C3	1.460
C3-N4	1.450
N4-C5	1.342
C5:N6	1.348
N6:C7	1.321
C7:N8	1.338
N8:C9	1.330
C9:N10	1.328
N10:C5	1.342

angle	value (degrees)
C1-C2-C3	179.2
C2-C3-N4	109.8
C3-N4-C5	122.4
N4-C5-N6	116.9
N4-C5-N10	117.8
N6-C5-N10	125.3
C5-N6-C7	113.9
N6-C7-N8	126.8
C7-N8-C9	113.3
N8-C9-N10	126.8
C9-N10-C5	113.8

C#CCNc1nnc([P@](CC(F)F)C[C@H](N)CS)nc1OC:

bond	length (Å)
C1#C2	1.205
C2-C3	1.468
C3-N4	1.454
N4-C5	1.370
C5:N6	1.311
N6:N7	1.355
N7:C8	1.312
C8-P9	1.830
P9-C10	1.844
C10-C11	1.505
C11-F12	1.363
C11-F13	1.364
P9-C14	1.848
C14-C15	1.527
C15-N16	1.454
C15-C17	1.532
C17-S18	1.813
C8:N19	1.367
N19:C20	1.295
C20-O21	1.336
O21-C22	1.431
C20:C5	1.430

angle	value (degrees)
C1-C2-C3	178.3
C2-C3-N4	113.2
C3-N4-C5	118.9
N4-C5-N6	120.4
N4-C5-C20	119.6
N6-C5-C20	120.0
C5-N6-N7	118.8
N6-N7-C8	119.0
N7-C8-P9	117.5
N7-C8-N19	125.5
P9-C8-N19	116.7
C8-P9-C10	99.6
C8-P9-C14	100.6
C10-P9-C14	101.1